Calculated isomers (isolated molecules, 298.15 K)

C11H13Cl (±0.02 eV):

| isomer | enthalpy above the lowest of these (eV) |
| --- | --- |
| Cl[C@@H]1CC[C@H]1Cc1ccccc1 | 0.242 |
| CC/C=C/Cc1ccc(Cl)cc1 | 0.162 |
| C=C(C)[C@@H](CCl)c1ccccc1 | 0.122 |
| CCC/C=C/c1cccc(Cl)c1 | 0.061 |
| CC(C)/C=C/c1ccc(Cl)cc1 | 0.000 |

C2H7BFNO2 (±0.014 eV):

| isomer | enthalpy above the lowest of these (eV) |
| --- | --- |
| NC[C@@H](F)B(O)O | 0.605 |
| N[C@@H](F)CB(O)O | 0.000 |

C10H21FN3OP (±0.011 eV):

| isomer | enthalpy above the lowest of these (eV) |
| --- | --- |
| C[C@@H]1C[C@@H](/C(=N/O)[P@](C)CN)[C@@H](F)[C@@H]1CN | 0.186 |
| C[C@@H]1C[C@@H](/C(=N\O)[P@](C)CN)[C@@H](F)[C@@H]1CN | 0.183 |
| C[C@@H]1C[C@@H](/C(=N\O)[P@](C)CN)[C@H](F)[C@H]1CN | 0.064 |
| C[C@@H]1C[C@@H](/C(=N\O)[P@](C)CN)[C@@H](F)[C@H]1CN | 0.000 |